Relaxed molecules, calculated positions (Å). Atoms in no particular order

27
C9H10N2O6
C 0.194 0.625 -2.712
C -0.719 -2.248 1.222
N 2.540 2.609 -0.101
H 0.732 2.260 0.858
C -2.278 -0.418 0.877
C 1.099 0.616 -0.515
C 1.562 1.658 0.508
H -3.277 -0.026 0.990
H 1.034 0.084 -3.141
H 2.074 1.169 1.333
N -3.044 -2.474 1.985
H -0.538 -3.243 1.599
H -1.473 1.301 -0.118
O 2.340 3.797 0.042
C 0.283 -1.505 0.609
O 3.500 2.123 -0.695
H -0.594 -0.081 -2.448
O -2.757 -3.591 2.390
H 1.271 -1.919 0.490
C 0.011 -0.227 0.130
O 2.130 -0.233 -0.901
O -4.150 -1.960 2.073
C -1.268 0.313 0.270
C -1.980 -1.690 1.342
O 0.602 1.385 -1.580
H -0.189 1.344 -3.430
H 2.898 0.331 -1.080

SMILES: CO[C@@](O)(C[N+](=O)[O-])c1ccc([N+](=O)[O-])cc1


34
C14H17NO2
H 0.863 1.430 1.522
C 1.492 -1.154 -2.044
H -2.907 -1.656 0.768
H 0.928 -0.213 -4.446
N 1.727 -1.723 -0.802
C -2.303 0.246 1.529
O -3.596 0.507 1.862
C 0.706 0.505 -3.662
H -3.330 1.874 3.399
H 1.833 -2.529 1.832
H -0.769 1.568 -4.924
C 2.344 -1.626 1.517
H -3.589 2.580 1.786
H 2.491 -2.379 -0.802
H -0.611 -2.303 0.069
H 2.276 0.042 0.203
C 0.962 0.053 -2.288
O 1.119 1.848 -3.984
C -2.068 -0.994 0.930
H 0.692 0.730 -1.490
H 3.966 -0.321 1.830
C 1.703 -0.878 0.383
H -1.398 2.086 2.201
C -1.243 1.121 1.744
H 1.740 -1.805 -2.874
C 0.287 -0.484 0.758
C -0.277 1.548 -3.960
H -0.824 1.993 -3.139
C -3.863 1.762 2.454
C 0.042 0.744 1.355
C -0.787 -1.351 0.551
C 3.455 -1.226 2.132
H -4.931 1.786 2.636
H 3.874 -1.783 2.956

SMILES: C=C[C@@H](N/C=C/[C@H]1CO1)c1ccc(OC)cc1


28
C8H16O4
O 0.149 -1.477 -0.864
H 1.236 -1.134 1.693
H -0.677 -2.205 2.897
H -3.216 -1.837 3.222
C 0.208 -0.827 1.490
C -0.715 -2.008 1.826
O 2.138 2.012 -1.935
H 1.196 0.242 -2.469
H -0.713 -1.909 -0.815
H 1.774 2.311 0.191
O -2.486 -1.943 0.246
H -0.840 0.169 -0.103
H -4.019 -0.882 1.948
C 0.098 -0.382 0.035
O 1.214 1.630 0.577
H -0.373 -2.893 1.294
C -2.134 -1.727 1.392
C 1.236 0.547 -0.338
H 1.115 3.174 -3.310
H 2.141 1.899 -4.001
C -3.067 -1.129 2.405
H 0.126 1.544 -1.883
H 2.180 -0.004 -0.251
C 2.059 2.635 -3.197
H -2.613 -0.237 2.838
C 1.104 1.062 -1.753
H 2.885 3.335 -3.267
H -0.003 0.029 2.132

SMILES: COC[C@@H](O)[C@@H](O)CCC(C)=O


34
C14H18O2
C 0.530 0.738 0.268
H 1.962 -2.828 3.561
C -0.827 3.631 -1.331
O 0.549 -0.922 -2.761
C 1.984 -1.971 4.237
C 0.198 2.879 -0.933
O 0.903 -1.095 3.989
H -0.922 0.517 3.345
H -1.691 3.214 -1.829
H 1.234 1.195 -1.669
H -1.771 0.919 -1.286
H 1.033 3.358 -0.432
H 2.942 -1.457 4.136
H 2.593 -1.434 1.872
H 2.291 -0.330 -0.298
H -3.443 -2.671 -2.900
C -0.373 0.967 1.312
H -1.971 -0.933 -3.807
C 0.842 -0.531 2.753
C -0.226 0.342 2.537
H -0.606 -1.232 -1.066
C 1.756 -0.768 1.731
C 0.330 1.388 -1.086
C 1.587 -0.131 0.501
C -0.843 0.755 -1.837
H -0.949 1.229 -2.816
H 0.639 -1.859 -2.945
H -0.823 4.700 -1.167
H -1.200 1.651 1.160
C -0.674 -0.740 -2.042
C -1.820 -1.324 -2.806
C -2.621 -2.274 -2.322
H 1.863 -2.314 5.260
H -2.475 -2.668 -1.325

SMILES: C=C[C@@H](O)C[C@@H](C=C)c1ccc(OC)cc1